## Isomers, calculated (gas phase, 298.15 K)

### C10H9ClN2O2 (±3 kJ/mol)

isomer: enthalpy above the lowest of these (kJ/mol)
N#Cc1ccc(N[C@H](CCl)C(=O)O)cc1: 62
N[C@H]1C(=O)NC(=O)[C@@H]1c1ccc(Cl)cc1: 0
N#C[C@H](CCCl)c1ccc([N+](=O)[O-])cc1: 362

### C10H12O2 (±2 kJ/mol)

COc1ccc(/C(C)=C\O)cc1: 67
CC#CCC(=O)C[C@H](O)C#CC: 307
C#CC[C@H](O)CC(=O)CC#CC: 305
Cc1ccc([C@H](O)CC=O)cc1: 0
C/C(=C/CO)Oc1ccccc1: 78

### C8H10O (±1.7 kJ/mol)

C#CCCC(=O)/C=C/C: 216
C[C@H](O)c1ccccc1: 0
C#CCCC#CCOC: 396
C#CCC(=O)CC1CC1: 265
COc1ccccc1C: 31
CC#C/C(=C\O)C1CC1: 275
O=CC=C=CC1CCC1: 253
O=CCC#CCC1CC1: 279
C#CCC[C@H](O)CC#C: 335
C=CCCc1ccco1: 121
CC(=O)CC#CC1CC1: 246
c1occ2c1CCCC2: 51

### C8H13N2OP (±0.9 kJ/mol)

C#C[C@H]1[C@H](NC(C)=O)[N@@]1P(C)C: 13
C#C[C@H]1[C@H](NC(C)=O)[N@]1P(C)C: 15
C#C[C@H]1[C@@H](NC(C)=O)[N@]1P(C)C: 0
C#C[C@H]1[C@@H](NC(C)=O)[N@@]1P(C)C: 9